Proton affinities, computed (isolated molecules, 298.15 K, ±2 kJ/mol)

CC(C)OCC1CCC1

ion formed	atom	proton affinity (kJ/mol)
CC(C)[OH+]CC1CCC1	O	851.9

O=C(CC1CC1)OP(=O)(O)O

ion formed	atom	proton affinity (kJ/mol)
O=C(CC1CC1)OP(O)(O)=[OH+]	O	852.6
O=P(O)(O)OC(=[OH+])CC1CC1	O	833.2

CC(CC(=O)O)CC(C)(C)C

ion formed	atom	proton affinity (kJ/mol)
CC(CC(O)=[OH+])CC(C)(C)C	O	816.2

COP(=O)(OC)C(C)CCN(C)C

ion formed	atom	proton affinity (kJ/mol)
COP(=O)(OC)C(C)CC[NH+](C)C	N	1030.0